## Molecules in contact (computed, gas phase, best geometry found, against the relaxed molecules far apart, ±0.004 eV)

pair: interaction energy (eV)
SC/C=C/Br with C#C (acetylene): -0.138
CC(C)C[SiH3] with c1ccoc1 (furan): -0.141
CCC(=O)C=O with N (ammonia): -0.162
C=CC[C@@H](O)S with N#Cc1ccccc1 (benzonitrile): -0.171
CSSC (dimethyl disulfide) with ClCl (chlorine): -0.199
N[C@@H]1CN1 with Clc1ccccc1 (chlorobenzene): -0.220
CC(=O)SCS with c1ccncc1 (pyridine): -0.223
CC(C)CC#N with Clc1ccccc1 (chlorobenzene): -0.257
NC(=S)NS with CF (fluoromethane): -0.260
[OH3+] (hydronium) with CC (ethane): -0.496
NC(=S)CO with CC(=O)O (acetic acid): -0.562
O=C[O-] (formate) with N#Cc1ccccc1 (benzonitrile): -0.814